Geometry and vibrations, calculated (gas phase, Å, at the energy minimum)

N#CN[C@@H]1C[C@@H]1CCO, C6H10N2O:

19
N#CN[C@@H]1C[C@@H]1CCO C6H10N2O
N 0.808 -3.785 -1.311
C 0.529 -2.679 -1.092
N 0.198 -1.419 -0.786
C 1.166 -0.625 -0.078
C 1.184 -0.735 1.418
C 0.634 0.501 0.757
C -0.840 0.807 0.803
C -1.293 1.700 -0.333
O -1.125 0.991 -1.562
H -0.331 -0.910 -1.482
H 2.110 -0.468 -0.584
H 2.136 -0.678 1.921
H 0.466 -1.418 1.847
H 1.274 1.374 0.784
H -1.416 -0.118 0.783
H -1.074 1.311 1.743
H -0.699 2.618 -0.347
H -2.342 1.970 -0.198
H -1.384 1.564 -2.285

Frequencies (harmonic, cm-1): 58, 99, 109, 169, 213, 238, 262, 343, 414, 455, 526, 540, 548, 654, 768, 848, 876, 896, 949, 995, 1022, 1057, 1072, 1105, 1126, 1144, 1173, 1193, 1227, 1261, 1275, 1321, 1354, 1407, 1439, 1451, 1473, 1481, 1502, 1528, 2288, 3015, 3047, 3064, 3102, 3144, 3150, 3157, 3246, 3545, 3865
Zero-point energy: 419.9 kJ/mol
Entropy at 298.15 K (vibrations below 60 cm^-1 counted as 60): 399.5 J/(mol K)
Rotational constants (GHz): 2.661, 1.076, 0.835

N#CN[C@@H]1C[C@H]1CCO, C6H10N2O:

19
N#CN[C@@H]1C[C@H]1CCO C6H10N2O
N 2.557 -1.287 -1.227
C 1.450 -1.635 -1.184
N 0.138 -1.908 -1.130
C -0.587 -1.125 -0.152
C -1.901 -0.532 -0.556
C -0.681 0.341 -0.428
C -0.505 1.308 0.709
C 0.962 1.620 0.975
O 1.688 0.480 1.403
H -0.089 -2.889 -1.174
H -0.449 -1.415 0.881
H -2.664 -0.459 0.205
H -2.251 -0.751 -1.553
H -0.241 0.645 -1.371
H -1.029 2.242 0.491
H -0.948 0.893 1.616
H 1.417 2.053 0.080
H 1.036 2.359 1.773
H 2.097 0.060 0.642

Frequencies (harmonic, cm-1): 67, 98, 101, 131, 213, 290, 322, 384, 400, 411, 463, 515, 542, 677, 793, 816, 865, 915, 956, 994, 1045, 1058, 1090, 1095, 1109, 1129, 1149, 1187, 1246, 1249, 1279, 1341, 1380, 1407, 1415, 1446, 1453, 1483, 1506, 1515, 2282, 3024, 3031, 3078, 3091, 3149, 3152, 3162, 3246, 3592, 3810
Zero-point energy: 419.6 kJ/mol
Entropy at 298.15 K (vibrations below 60 cm^-1 counted as 60): 398.4 J/(mol K)
Rotational constants (GHz): 1.926, 1.567, 0.958

CC(=O)Nc1cc(C#N)cc2c3c(cnc12)OCC3, C14H11N3O2:

30
CC(=O)Nc1cc(C#N)cc2c3c(cnc12)OCC3 C14H11N3O2
C -0.591 3.415 -3.560
C -0.321 1.952 -3.311
O -0.225 1.143 -4.212
N -0.225 1.621 -1.983
C -0.039 0.363 -1.427
C 0.109 -0.802 -2.145
C 0.293 -2.023 -1.452
C 0.445 -3.230 -2.214
N 0.568 -4.211 -2.819
C 0.329 -2.094 -0.079
C 0.177 -0.908 0.672
C 0.193 -0.858 2.076
C 0.043 0.347 2.704
C -0.124 1.533 1.972
N -0.146 1.516 0.655
C -0.004 0.332 0.005
O 0.091 0.283 4.057
C 0.044 -1.127 4.399
C 0.410 -1.910 3.126
H -0.126 3.697 -4.499
H -0.224 4.051 -2.758
H -1.667 3.559 -3.654
H -0.312 2.350 -1.290
H 0.084 -0.783 -3.221
H 0.470 -3.043 0.419
H -0.236 2.486 2.471
H -0.973 -1.350 4.719
H 0.729 -1.283 5.225
H -0.221 -2.787 2.995
H 1.451 -2.239 3.129

Frequencies (harmonic, cm-1): 34, 45, 69, 79, 97, 104, 124, 140, 168, 217, 246, 265, 285, 328, 338, 388, 426, 458, 473, 539, 542, 582, 585, 600, 639, 645, 666, 692, 698, 712, 770, 796, 809, 852, 877, 896, 921, 932, 954, 969, 997, 1016, 1041, 1059, 1078, 1092, 1139, 1211, 1214, 1223, 1252, 1260, 1275, 1285, 1298, 1351, 1397, 1401, 1405, 1412, 1458, 1478, 1491, 1496, 1499, 1518, 1530, 1580, 1623, 1642, 1670, 1762, 2282, 3052, 3056, 3067, 3108, 3132, 3150, 3166, 3189, 3203, 3256, 3571
Zero-point energy: 600.2 kJ/mol
Entropy at 298.15 K (vibrations below 60 cm^-1 counted as 60): 537.0 J/(mol K)
Rotational constants (GHz): 0.547, 0.269, 0.181

CS[C@@H]1COC[C@@H]2[C@@H]([C@H](C)C3CCCCCC3)CN[C@H]21, C17H31NOS:

51
CS[C@@H]1COC[C@@H]2[C@@H]([C@H](C)C3CCCCCC3)CN[C@H]21 C17H31NOS
C -5.819 -3.093 1.756
S -4.234 -2.573 2.438
C -3.288 -2.370 0.910
C -2.777 -3.717 0.391
O -1.974 -3.587 -0.768
C -0.815 -2.791 -0.544
C -1.244 -1.403 -0.115
C -0.204 -0.343 0.269
C 0.293 0.534 -0.883
C 0.738 -0.284 -2.092
C 1.396 1.510 -0.423
C 1.482 2.715 -1.403
C 2.875 3.106 -1.894
C 3.788 3.706 -0.818
C 3.588 3.125 0.578
C 3.707 1.607 0.683
C 2.741 0.812 -0.211
C -0.942 0.487 1.361
N -2.282 -0.115 1.476
C -2.069 -1.512 1.157
H -6.219 -2.326 1.096
H -6.496 -3.226 2.597
H -5.733 -4.036 1.223
H -3.925 -1.883 0.168
H -2.208 -4.202 1.194
H -3.603 -4.369 0.115
H -0.266 -2.797 -1.481
H -0.189 -3.252 0.232
H -1.901 -0.996 -0.891
H 0.651 -0.852 0.726
H -0.565 1.146 -1.189
H -0.105 -0.795 -2.556
H 1.475 -1.038 -1.810
H 1.192 0.354 -2.851
H 1.086 1.897 0.552
H 1.010 3.585 -0.938
H 0.876 2.487 -2.283
H 3.353 2.235 -2.345
H 2.764 3.830 -2.703
H 4.831 3.586 -1.122
H 3.609 4.782 -0.760
H 4.312 3.581 1.256
H 2.605 3.429 0.945
H 4.734 1.303 0.465
H 3.522 1.334 1.724
H 3.204 0.604 -1.175
H 2.578 -0.164 0.251
H -1.033 1.534 1.071
H -0.389 0.447 2.306
H -2.680 0.012 2.397
H -1.451 -2.022 1.920

Frequencies (harmonic, cm-1): 16, 25, 35, 51, 80, 90, 118, 130, 149, 170, 183, 191, 211, 216, 264, 272, 281, 302, 311, 330, 356, 369, 377, 397, 411, 436, 473, 504, 539, 548, 548, 603, 620, 670, 740, 746, 797, 814, 820, 832, 852, 867, 889, 896, 902, 939, 942, 952, 967, 976, 986, 990, 997, 1019, 1021, 1041, 1053, 1064, 1074, 1081, 1096, 1111, 1124, 1131, 1144, 1147, 1154, 1171, 1191, 1202, 1211, 1211, 1224, 1228, 1233, 1244, 1254, 1278, 1279, 1296, 1304, 1308, 1311, 1330, 1332, 1341, 1350, 1353, 1360, 1361, 1376, 1380, 1382, 1388, 1391, 1394, 1402, 1406, 1409, 1412, 1419, 1423, 1444, 1478, 1484, 1491, 1492, 1494, 1497, 1499, 1505, 1507, 1512, 1518, 1524, 1532, 2885, 2977, 2992, 2994, 2995, 3017, 3019, 3022, 3023, 3027, 3032, 3032, 3034, 3042, 3046, 3049, 3057, 3057, 3061, 3064, 3071, 3075, 3082, 3098, 3102, 3112, 3114, 3128, 3135, 3146, 3540
Zero-point energy: 1223.8 kJ/mol
Entropy at 298.15 K (vibrations below 60 cm^-1 counted as 60): 613.6 J/(mol K)
Rotational constants (GHz): 0.808, 0.123, 0.116

CS[C@@H]1COC[C@@H]2[C@H]([C@@H](C)C3CCCCCC3)CN[C@H]21, C17H31NOS:

51
CS[C@@H]1COC[C@@H]2[C@H]([C@@H](C)C3CCCCCC3)CN[C@H]21 C17H31NOS
C -5.138 -3.087 0.394
S -4.851 -1.986 1.791
C -3.071 -2.206 2.030
C -2.741 -1.682 3.430
O -1.364 -1.779 3.733
C -0.546 -1.009 2.862
C -0.722 -1.531 1.447
C 0.004 -0.952 0.202
C 0.506 0.500 0.265
C 1.606 0.686 1.310
C 0.981 0.994 -1.125
C 0.960 2.523 -1.178
C 1.491 3.139 -2.474
C 2.992 3.412 -2.453
C 3.880 2.174 -2.463
C 3.600 1.160 -1.355
C 2.314 0.356 -1.573
C -1.085 -1.147 -0.907
N -2.224 -1.885 -0.342
C -2.199 -1.453 1.051
H -4.861 -4.108 0.650
H -6.206 -3.054 0.189
H -4.584 -2.746 -0.476
H -2.845 -3.277 1.993
H -3.069 -0.636 3.505
H -3.266 -2.262 4.185
H 0.466 -1.135 3.235
H -0.823 0.050 2.934
H -0.477 -2.598 1.498
H 0.865 -1.587 -0.017
H -0.347 1.133 0.544
H 2.414 -0.031 1.156
H 2.035 1.685 1.258
H 1.237 0.556 2.322
H 0.234 0.672 -1.853
H -0.079 2.831 -1.031
H 1.518 2.945 -0.339
H 1.238 2.498 -3.324
H 0.979 4.088 -2.645
H 3.218 4.005 -1.561
H 3.256 4.035 -3.310
H 4.921 2.499 -2.395
H 3.779 1.666 -3.427
H 3.592 1.662 -0.386
H 4.434 0.457 -1.325
H 2.252 0.133 -2.641
H 2.415 -0.614 -1.083
H -0.707 -1.648 -1.796
H -1.463 -0.170 -1.212
H -2.007 -2.878 -0.358
H -2.515 -0.401 1.065

Frequencies (harmonic, cm-1): 27, 33, 55, 72, 82, 118, 128, 146, 159, 179, 191, 200, 219, 231, 243, 271, 284, 306, 318, 323, 352, 370, 375, 402, 416, 436, 455, 488, 492, 519, 568, 600, 637, 695, 735, 740, 794, 819, 832, 849, 860, 866, 867, 904, 921, 930, 949, 963, 974, 977, 983, 987, 989, 992, 1011, 1042, 1047, 1049, 1075, 1086, 1090, 1107, 1113, 1119, 1140, 1150, 1160, 1167, 1179, 1197, 1205, 1209, 1226, 1230, 1239, 1250, 1262, 1281, 1293, 1302, 1311, 1314, 1322, 1330, 1332, 1342, 1348, 1352, 1360, 1369, 1380, 1382, 1386, 1388, 1393, 1398, 1400, 1402, 1408, 1414, 1415, 1423, 1465, 1473, 1486, 1490, 1491, 1494, 1500, 1502, 1504, 1504, 1505, 1508, 1512, 1526, 2978, 2984, 2987, 2991, 3008, 3012, 3013, 3016, 3020, 3023, 3031, 3032, 3040, 3043, 3044, 3046, 3051, 3058, 3064, 3065, 3068, 3071, 3082, 3113, 3114, 3119, 3123, 3133, 3157, 3159, 3460
Zero-point energy: 1224.9 kJ/mol
Entropy at 298.15 K (vibrations below 60 cm^-1 counted as 60): 606.9 J/(mol K)
Rotational constants (GHz): 0.712, 0.131, 0.121

C[C@@H](c1ccccc1)c1nccs1, C11H11NS:

24
C[C@@H](c1ccccc1)c1nccs1 C11H11NS
C -1.376 1.945 0.023
C -0.441 0.960 -0.677
C 0.692 0.525 0.233
C 0.432 -0.241 1.370
C 1.469 -0.623 2.212
C 2.779 -0.248 1.927
C 3.045 0.512 0.795
C 2.005 0.896 -0.046
C -1.199 -0.240 -1.174
N -2.246 -0.747 -0.589
C -2.666 -1.881 -1.243
C -1.936 -2.240 -2.333
S -0.664 -1.119 -2.565
H -2.158 2.281 -0.656
H -1.852 1.471 0.878
H -0.808 2.807 0.368
H 0.007 1.452 -1.544
H -0.584 -0.546 1.584
H 1.256 -1.218 3.089
H 3.585 -0.550 2.581
H 4.060 0.805 0.564
H 2.215 1.487 -0.929
H -3.530 -2.411 -0.875
H -2.085 -3.076 -2.995

Frequencies (harmonic, cm-1): 23, 36, 68, 156, 187, 229, 258, 272, 308, 398, 410, 498, 546, 586, 597, 628, 665, 712, 732, 742, 773, 787, 800, 861, 890, 903, 932, 990, 992, 1007, 1019, 1049, 1056, 1071, 1090, 1102, 1150, 1173, 1200, 1205, 1226, 1292, 1341, 1343, 1366, 1381, 1412, 1475, 1489, 1495, 1504, 1531, 1545, 1633, 1651, 3047, 3049, 3128, 3142, 3169, 3177, 3187, 3196, 3207, 3229, 3265
Zero-point energy: 505.9 kJ/mol
Entropy at 298.15 K (vibrations below 60 cm^-1 counted as 60): 441.7 J/(mol K)
Rotational constants (GHz): 1.360, 0.454, 0.440